**Reaction enthalpies from bond strengths (computed, isolated molecules, 298.15 K, bond dissociation enthalpies in kJ/mol, ±2 kJ/mol)**

CC(=O)CCC(=O)F + hydrogen sulfide, S -> CC(=O)CS + CC(=O)F; broken C-C in CC(=O)CCC(=O)F 342.2, S-H in hydrogen sulfide, S 380.5; formed C-S in CC(=O)CS 285.9, C-H in CC(=O)F 412.9; ΔH 722.7 - 698.8 = 23.9 kJ/mol

CP(C)C(=O)CCC=O + hydrogen chloride, Cl -> O=CCCl + CC(=O)P(C)C; broken C-C in CP(C)C(=O)CCC=O 330.6, Cl-H in hydrogen chloride, Cl 431.1; formed C-Cl in O=CCCl 312.3, C-H in CC(=O)P(C)C 390.6; ΔH 761.7 - 702.9 = 58.8 kJ/mol

CS(=O)C(=O)CCC=O + bromine, BrBr -> CS(=O)C(=O)CBr + O=CCBr; broken C-C in CS(=O)C(=O)CCC=O 329.4, Br-Br in bromine, BrBr 192.5; formed C-Br in CS(=O)C(=O)CBr 250.3, C-Br in O=CCBr 256.4; ΔH 521.9 - 506.7 = 15.2 kJ/mol